Computed reaction enthalpies from bond strengths (isolated molecules, 298.15 K, bond dissociation enthalpies in kcal/mol, ±0.5 kcal/mol):

C#CC1COC(C(C)=O)C1 + hydrogen bromide (Br) → CC(=O)C1CC(Br)CO1 + acetylene (C#C); broken C-C in C#CC1COC(C(C)=O)C1 123.0, Br-H in hydrogen bromide (Br) 87.2; formed C-Br in CC(=O)C1CC(Br)CO1 69.5, C-H in acetylene (C#C) 133.2; ΔH 210.2 - 202.7 = 7.5 kcal/mol